# Computed enthalpies of homolysis of C=COCC(C)C (gas phase, 298.15 K, from a machine-learned potential, ±0.4 kcal/mol)

| bond | radicals formed | enthalpy of homolysis (kcal/mol) |
| --- | --- | --- |
| C-H | [CH]=COCC(C)C + hydrogen atom, [H] | 112.9 |
| C-H | C=[C]OCC(C)C + hydrogen atom, [H] | 109.6 |
| C-H | [CH2]C(C)COC=C + hydrogen atom, [H] | 102.3 |
| C-O | vinyl radical, [CH]=C + CC(C)C[O] | 101.0 |
| C-H | C=COC[C](C)C + hydrogen atom, [H] | 97.8 |
| C-H | C=CO[CH]C(C)C + hydrogen atom, [H] | 97.6 |
| C-C | C=COC[CH]C + methyl radical, [CH3] | 89.8 |
| C-C | [CH2]OC=C + isopropyl radical, C[CH]C | 87.7 |
| C-O | C=C[O] + [CH2]C(C)C | 66.8 |